**Calculated reaction energies (isolated molecules, 298.15 K, from a machine-learned potential, ±0.03 eV)**

reaction,type,ΔH (eV),Gibbs energy of reaction (eV)
CC(=O)NCC#COC(C)=O + C -> CC + CC(=O)OC#CCNC=O,exchange of groups with methane,0.387,0.374
CC(=O)NCC#COC(C)=O + ClCl -> CC(=O)OC#CCNC(=O)CCl + Cl,chlorination of a saturated carbon,-1.151,-1.092
CC(=O)NCC#COC(C)=O + O -> CC(=O)O + CC(=O)OC#CCN,hydrolysis of the C(=O)-N bond,0.205,0.150
CC(=O)NCC#COC(C)=O + O -> CC(=O)NCC#CO + CC(=O)O,hydrolysis of the C(=O)-O bond,-0.112,-0.187
CC(=O)NCC#COC(C)=O + [H][H] -> CC(=O)NCC=COC(C)=O,hydrogenation of the C#C bond to C=C,-2.372,-1.958
CC(=O)NCC#COC(C)=O + ClCl -> CC(=O)NCC#COC(=O)CCl + Cl,chlorination of a saturated carbon,-0.929,-0.888
CCC1CCC(Cl)CC1 + O -> CCC1CCC(O)CC1 + Cl,exchange of chlorine for hydroxyl,0.261,0.282
CCC1CCC(Cl)CC1 -> CCC1CC=CCC1 + Cl,loss of hydrogen chloride,0.714,0.241
CCC1CCC(Cl)CC1 + ClCl -> CC(Cl)C1CCC(Cl)CC1 + Cl,chlorination of a saturated carbon,-1.366,-1.328
CCC1CCC(Cl)CC1 + C -> CC + CC1CCC(Cl)CC1,exchange of groups with methane,0.091,0.060
CCC1CCC(Cl)CC1 + ClCl -> ClCCC1CCC(Cl)CC1 + Cl,chlorination of a saturated carbon,-1.257,-1.216